## Computed enthalpies of homolysis of CCc1cnc[nH]1 (isolated molecules, 298.15 K, ±0.019 eV)

| bond | radicals formed | enthalpy of homolysis (eV) |
| --- | --- | --- |
| C-C | methyl radical ([CH3]) + [CH2]c1cnc[nH]1 | 3.289 |
| C-H | C[CH]c1cnc[nH]1 + hydrogen atom ([H]) | 3.735 |
| N-H | CCC1=CN=C[N]1 + hydrogen atom ([H]) | 4.030 |
| C-H | [CH2]Cc1cnc[nH]1 + hydrogen atom ([H]) | 4.388 |
| C-C | ethyl radical ([CH2]C) + [c]1cnc[nH]1 | 4.785 |
| C-H | CCc1cn[c][nH]1 + hydrogen atom ([H]) | 5.044 |
| C-H | CCc1[c]nc[nH]1 + hydrogen atom ([H]) | 5.094 |